# Geometry (computed, gas phase, Å, at the energy minimum)

28
C11H14N2S
C -2.600 0.288 0.442
H -2.859 -0.733 0.721
H 0.606 1.274 -4.237
H -1.072 1.434 -4.210
C 0.373 -2.067 1.742
C -0.058 -0.600 1.695
H 1.398 -2.202 1.400
C -0.219 0.969 -2.427
C -0.106 -0.059 0.284
H -2.577 0.882 1.356
N 2.168 0.596 -2.548
C 1.022 0.549 -1.859
H -1.075 -0.564 2.084
H 0.310 -2.448 2.762
H -0.268 -2.678 1.107
H 2.828 -0.702 0.656
N -0.211 1.513 -3.698
H 1.842 0.269 2.338
C 1.079 0.041 -0.521
C 2.402 -0.295 -0.244
C -1.330 0.853 -1.636
S 3.356 0.033 -1.593
H -3.404 0.674 -0.181
C 0.792 0.266 2.627
H 0.446 1.299 2.619
H 0.731 -0.108 3.650
H -2.288 1.165 -2.032
C -1.286 0.349 -0.298

Structure: Cc1cc(N)c2nscc2c1C(C)C

25
C9H14N2
H 2.342 -0.091 1.262
C 1.429 -0.689 1.377
H 2.337 -2.405 2.012
C -1.474 -0.665 -1.079
C -0.148 2.808 -1.871
C 0.842 -0.396 2.752
H -0.078 -0.964 2.886
H 0.618 0.664 2.855
H -1.110 3.215 -2.178
C 0.600 1.009 -0.277
H -2.050 0.942 -2.382
H 1.543 -0.679 3.538
H 2.130 -2.345 0.398
C 0.476 -0.259 0.286
H -0.645 -2.082 0.316
C -0.307 1.453 -1.239
C -1.341 0.610 -1.632
N -2.480 -1.526 -1.530
H 0.315 3.510 -1.180
C -0.559 -1.094 -0.118
H -3.295 -1.057 -1.887
N 1.692 -2.126 1.284
H 1.409 1.658 0.037
H -2.730 -2.243 -0.870
H 0.484 2.749 -2.757

Structure: Cc1cc(N)cc([C@@H](C)N)c1

44
C14H27N3
H 2.928 1.474 2.440
C 0.406 0.338 0.362
H 0.021 2.954 -1.254
C -0.723 2.309 -1.719
H 0.993 -2.848 -3.286
H 2.634 0.984 -1.216
N 0.677 -1.085 -1.601
C 0.466 -0.962 -2.903
H 2.053 2.412 -0.350
H -2.004 -1.849 -0.695
H -0.347 0.679 -4.195
H 3.594 1.681 0.092
N 0.276 0.102 -1.069
H -3.515 -1.135 -0.111
H -1.934 0.684 2.791
H 2.633 -1.301 -0.045
H -3.448 0.456 1.912
C -0.288 -0.772 1.151
C 1.900 1.273 2.138
H -0.105 1.286 0.536
H -1.843 -1.845 3.079
H -1.884 -2.893 1.658
H 3.707 -0.531 1.136
H 0.165 -2.121 -4.521
H -2.146 1.385 1.184
N 0.833 -1.984 -3.780
H 1.374 2.229 2.084
H 1.438 0.675 2.923
C -0.183 0.952 -2.015
C -0.078 0.296 -3.226
H -1.040 2.775 -2.649
C 2.578 1.462 -0.239
C -2.364 0.514 1.802
H -2.281 -0.120 -0.852
H 0.057 -0.718 2.186
H 2.269 -1.389 1.682
C -2.245 -1.950 2.070
H 0.057 -1.727 0.751
C 1.887 0.561 0.784
H -1.588 2.261 -1.056
C -1.826 -0.776 1.184
H -3.332 -2.007 2.143
C 2.666 -0.750 0.893
C -2.439 -0.979 -0.202

Structure: Cc1cc(N)nn1[C@@H](CC(C)(C)C)C(C)(C)C

34
C10H12ClN7O4
C -0.721 1.063 0.879
C -4.246 1.939 1.374
H 3.050 -0.513 2.350
H 3.414 -1.787 1.165
C -2.962 1.238 1.104
Cl 2.703 -1.571 -1.787
C 2.650 -1.093 1.522
O 1.057 0.410 -1.325
N -1.751 1.890 1.197
C 0.225 0.223 -2.342
N -0.357 1.329 -2.915
C 1.579 -0.704 -0.617
O -0.082 -3.706 -1.160
H 4.201 0.228 -0.229
O 1.598 -3.594 0.215
H 0.304 1.379 0.918
H 3.604 1.308 1.048
H -4.403 2.765 0.680
H -5.072 1.243 1.258
N 0.672 -3.111 -0.423
C -1.276 -0.171 0.579
N -0.148 -0.892 -2.891
N -0.702 -1.383 0.237
C 0.436 -1.647 -0.217
H 2.999 1.479 -0.605
H 1.797 -1.664 1.875
C 3.327 0.768 0.146
H -1.642 2.853 1.460
C -2.692 -0.051 0.738
N -1.102 0.901 -3.831
H -4.280 2.337 2.389
O -1.015 -0.480 -3.860
N 2.241 -0.147 0.490
H -3.407 -0.839 0.577

Structure: Cc1cc(/N=C(/[N+](=O)[O-])[C@@](Cl)(Oc2nnon2)N(C)C)c[nH]1

34
C10H12ClN7O4
C -2.025 -0.239 0.054
H 2.082 -0.524 2.997
C -1.889 -2.581 -0.454
C -2.369 2.113 0.073
N -2.626 4.200 0.231
H -4.150 -2.135 -1.645
H -4.394 -1.692 0.058
Cl -2.492 -0.427 1.806
H -2.170 -3.274 -1.242
C 2.412 -0.279 2.004
C -0.510 -0.119 -0.045
O -2.661 0.926 -0.443
N 0.293 -0.225 0.910
H -0.805 -2.511 -0.434
H -2.244 -2.964 0.508
H 5.833 -0.348 -0.181
O -1.615 3.777 1.076
O -0.161 1.275 -1.869
H 5.658 1.366 0.207
N -3.084 3.201 -0.374
C -3.935 -1.386 -0.887
H -4.355 -0.439 -1.203
N -1.470 2.424 0.955
C 2.588 0.234 -0.199
N -2.483 -1.286 -0.769
N 3.716 -0.079 1.685
O 0.360 -0.827 -2.076
N -0.081 0.128 -1.460
C 3.841 0.238 0.349
H 4.481 -0.146 2.329
H 2.377 0.449 -1.231
C 5.169 0.513 -0.264
C 1.670 -0.099 0.854
H 5.042 0.738 -1.319

Structure: Cc1cc(/N=C(\[N+](=O)[O-])[C@@](Cl)(Oc2nnon2)N(C)C)c[nH]1

44
C17H20BN3O3
O -3.433 2.890 2.696
C 4.738 0.509 -3.404
H -1.414 -2.406 0.145
C -0.923 3.934 2.151
H 1.011 3.160 0.475
O 1.769 -2.889 -0.683
H 4.084 -3.924 -2.514
H 1.508 -1.969 -0.540
H -3.220 0.966 3.178
B 2.810 -2.912 -1.546
C 0.426 1.174 -0.028
H -3.148 -2.671 0.091
H -2.724 -0.865 3.266
H -2.415 -1.504 -1.007
H 0.026 4.459 2.064
C -2.374 -1.909 0.004
H -1.169 3.827 3.205
C -0.821 2.601 1.458
H -1.501 -1.912 2.555
C -1.623 0.323 0.949
H 5.275 1.298 -3.911
C -4.070 -0.336 0.818
N 1.574 1.052 -0.854
C 3.454 -1.594 -2.183
O 3.355 -4.095 -1.905
N 1.896 -0.132 -1.105
C -2.893 1.814 2.563
H 3.318 1.798 -2.414
H -4.141 0.166 -0.148
H -4.435 0.351 1.577
C 3.019 -0.282 -1.963
N 4.505 -1.844 -2.993
H -4.747 -1.191 0.805
C 0.269 2.388 0.619
C -1.760 1.563 1.629
C 5.121 -0.821 -3.579
H -3.206 -2.359 2.474
H -1.706 4.547 1.710
H -0.388 -0.741 -0.451
C -0.521 0.164 0.117
C -2.637 -0.829 1.060
H 5.956 -1.070 -4.221
C 3.665 0.789 -2.582
C -2.510 -1.521 2.426

Structure: Cc1cc(/N=N/c2cccnc2B(O)O)cc(C(C)(C)C)c1C=O